## Conformers, computed (isolated molecules, atoms numbered as in the SMILES, hydrogens last, machine-learned potential, ±0.4 kJ/mol)

### O=CCN(C=O)CCCl

conformer: shape | energy above the lowest (kJ/mol)
1: O1-C2-C3-N4 -1°; C2-C3-N4-C5 108°; C3-N4-C5-O6 -179°; C3-N4-C7-C8 -106°; N4-C7-C8-Cl9 64° | 0.0
2: O1-C2-C3-N4 -9°; C2-C3-N4-C5 -78°; C3-N4-C5-O6 -2°; C3-N4-C7-C8 -73°; N4-C7-C8-Cl9 180° | 2.2
3: O1-C2-C3-N4 -3°; C2-C3-N4-C5 -79°; C3-N4-C5-O6 -4°; C3-N4-C7-C8 -65°; N4-C7-C8-Cl9 81° | 3.0
4: O1-C2-C3-N4 134°; C2-C3-N4-C5 86°; C3-N4-C5-O6 2°; C3-N4-C7-C8 66°; N4-C7-C8-Cl9 61° | 3.1
5: O1-C2-C3-N4 151°; C2-C3-N4-C5 111°; C3-N4-C5-O6 179°; C3-N4-C7-C8 -104°; N4-C7-C8-Cl9 64° | 4.9

### C=C[C@H](N)N/C=C/CCl

1: C1-C2-C3-N4 -125°; C2-C3-N4-H14 172°; C2-C3-N5-C6 -70°; C3-N5-C6-C7 -14°; C6-C7-C8-Cl9 -111° | 0.0
2: C1-C2-C3-N4 9°; C2-C3-N4-H14 67°; C2-C3-N5-C6 -169°; C3-N5-C6-C7 18°; C6-C7-C8-Cl9 113° | 0.1
3: C1-C2-C3-N4 -128°; C2-C3-N4-H14 175°; C2-C3-N5-C6 -69°; C3-N5-C6-C7 149°; C6-C7-C8-Cl9 -108° | 2.2
4: C1-C2-C3-N4 -107°; C2-C3-N4-H14 69°; C2-C3-N5-C6 -75°; C3-N5-C6-C7 12°; C6-C7-C8-Cl9 -110° | 2.4
5: C1-C2-C3-N4 4°; C2-C3-N4-H14 59°; C2-C3-N5-C6 -71°; C3-N5-C6-C7 -15°; C6-C7-C8-Cl9 -113° | 4.1

### C=C(C)/C=C/[Si](C)(C)C

1: C1-C2-C4-C5 -180°; C4-C5-Si6-C7 120° | 0.0
2: C1-C2-C4-C5 -34°; C4-C5-Si6-C7 122° | 13.2